Conformers of C#CC/C(C)=C/O, computed (isolated molecules, atoms numbered as in the SMILES, hydrogens last, from a machine-learned potential, ±0.004 eV)

conformer  shape                                energy above the lowest (eV)
1          C2-C3-C4-C5 61°; C4-C6-O7-H15 0°     0.000
2          C2-C3-C4-C5 180°; C4-C6-O7-H15 180°  0.001
3          C2-C3-C4-C5 62°; C4-C6-O7-H15 -177°  0.018

15
C#CC/C(C)=C/O conformer 1, 0.000 eV
C 0.7312 1.2694 -2.6154
C 0.0142 0.6254 -1.8913
C -0.8380 -0.1486 -0.9836
C -0.2116 -0.3397 0.3747
C 0.0923 0.9051 1.1497
C 0.0333 -1.5798 0.8030
O 0.5813 -1.9470 1.9952
H 1.3608 1.8278 -3.2621
H -1.0536 -1.1175 -1.4347
H -1.7929 0.3742 -0.8807
H 0.5132 0.7107 2.1360
H -0.8131 1.4969 1.2955
H 0.8035 1.5281 0.6061
H -0.1976 -2.4461 0.2003
H 0.7770 -1.1588 2.5072

15
C#CC/C(C)=C/O conformer 2, 0.001 eV
C 0.8939 1.5512 -2.5141
C 0.5435 0.5890 -1.8783
C 0.1174 -0.5775 -1.1091
C -0.1505 -0.3276 0.3535
C -0.5909 -1.5200 1.1437
C 0.0007 0.8796 0.8934
O -0.2446 1.1047 2.2245
H 1.2020 2.3915 -3.0847
H -0.7846 -0.9891 -1.5711
H 0.8806 -1.3554 -1.2029
H -1.5172 -1.9316 0.7380
H 0.1602 -2.3112 1.0987
H -0.7565 -1.2612 2.1854
H 0.3194 1.7312 0.3082
H -0.0735 2.0265 2.4145

15
C#CC/C(C)=C/O conformer 3, 0.018 eV
C -2.6619 0.2201 1.4392
C -1.7747 -0.3719 0.8777
C -0.6802 -1.0675 0.1943
C 0.4260 -0.1334 -0.2231
C 1.1526 0.6098 0.8521
C 0.7154 -0.0095 -1.5171
O 1.7232 0.8082 -1.9591
H -3.4475 0.7403 1.9273
H -1.0793 -1.5903 -0.6759
H -0.2839 -1.8309 0.8692
H 1.8914 1.2859 0.4319
H 1.6613 -0.0856 1.5228
H 0.4497 1.1859 1.4552
H 0.1702 -0.5526 -2.2788
H 1.7377 0.7915 -2.9155